Geometry (computed, gas phase, Å, at the energy minimum)

**C=C[C@@]1(P(C)C)C[C@H]1CC(=O)c1nnon1, C10H14N3O2P**

30
C=C[C@@]1(P(C)C)C[C@H]1CC(=O)c1nnon1 C10H14N3O2P
H -2.0882 -0.8588 0.1540
H 1.5469 0.8936 2.5692
C -1.2640 2.4884 -2.3312
C 1.5519 -2.8290 1.8080
P 0.1063 -2.4894 0.7301
C -1.1683 1.1860 -1.6027
H 1.8788 -2.1325 -0.9522
H 2.7449 1.4123 1.2598
H 1.0394 -3.6778 -1.1539
N -1.6555 3.6056 -1.7928
C 0.9057 -2.6228 -0.9167
H 1.2818 -2.6496 2.8483
H -0.7994 1.9422 0.3310
H -0.7832 0.7163 2.4741
H 1.5383 0.1297 -0.3967
C -1.3834 -0.1214 0.5167
H 1.8244 -3.8794 1.7071
C 1.1811 0.1495 0.6284
H -1.4851 -0.9657 2.5709
H 0.2535 -2.1793 -1.6682
O -0.8414 0.1948 -2.2090
N -0.9402 2.6598 -3.6659
N -1.1277 3.8600 -3.9482
H -2.4837 1.6574 -0.0100
O -1.5895 4.5128 -2.7794
H 2.4119 -2.2098 1.5522
C 1.8590 0.8577 1.5338
C -0.0244 -0.6669 0.9093
C -1.4858 1.2275 -0.1309
C -1.0041 -0.2116 1.9650

Rotational constants (GHz): 1.091, 0.230, 0.218

**CC(=O)OCOC(=O)NCS(C)(=O)=O, C6H11NO6S**

25
CC(=O)OCOC(=O)NCS(C)(=O)=O C6H11NO6S
H -1.4998 -1.3823 -2.2914
H -0.5015 -2.7900 -1.8245
C -0.5932 -1.7064 -1.7890
C -0.2953 -0.2872 2.4905
S 0.7992 -1.1001 -2.6802
H -1.6969 1.5262 1.3442
O 0.6831 -1.4932 -4.0538
H -0.5618 -1.3555 -0.7613
N 0.8230 1.2350 -1.3419
C 0.6216 0.6867 -2.6457
H -0.2570 -0.8117 4.5513
H 1.3783 1.0333 -3.3483
O -0.2604 1.0404 2.7596
O -0.7134 -0.7320 1.4542
H 0.1422 -2.1379 3.4249
H -0.7994 2.8643 2.1599
H -0.3691 0.9459 -3.0082
C -0.7413 1.8742 1.7242
C -0.2407 1.4911 -0.5369
O 0.2079 1.8950 0.6819
C 0.2566 -1.0803 3.6314
O -1.3985 1.4214 -0.8616
H 1.3098 -0.8369 3.7571
H 1.7178 1.1076 -0.9006
O 1.9889 -1.4075 -1.9357

Rotational constants (GHz): 1.091, 0.359, 0.308

**CC(C)(CBr)n1ccc2cc(NO)c(S(N)(=O)=O)cc21, C12H16BrN3O3S**

36
CC(C)(CBr)n1ccc2cc(NO)c(S(N)(=O)=O)cc21 C12H16BrN3O3S
C -1.6152 -0.5502 1.0405
O -1.1816 -2.1931 4.2742
N -3.7454 0.7622 2.0997
H 0.5668 2.6044 -2.9288
S -3.3570 -0.3362 0.9498
C 2.7295 -0.2165 -0.2647
C 2.6988 0.9813 -2.8211
H 0.3657 0.3501 -4.0435
H -0.4734 -0.3617 -2.6637
C 1.1304 -0.7844 1.1952
H 0.8045 -1.6458 3.1554
C 0.5054 -0.1420 -3.0814
H 3.3348 1.6313 -2.2248
C -1.0236 -1.1085 2.2014
H -1.3912 0.2754 -0.8914
C 1.3481 0.7444 -2.1585
C 0.5229 -0.2498 0.0350
H -1.2775 -1.6462 5.0571
C 0.6185 2.0784 -1.9801
C 0.3495 -1.2200 2.2754
N -1.8801 -1.4570 3.2807
H 3.6551 -0.0237 -0.7733
C 2.5369 -0.7548 0.9764
H 1.0242 -1.0848 -3.2468
H -0.3818 1.9493 -1.5838
H 2.5290 1.4617 -3.7833
H -3.4541 0.4413 3.0165
H 3.2119 0.0381 -3.0011
O -3.9678 -1.5621 1.3599
C -0.8631 -0.1281 -0.0426
H -3.3794 1.6782 1.8782
Br 1.5124 3.2695 -0.7369
N 1.5249 0.0858 -0.8609
H -2.6221 -2.0657 2.9499
O -3.6662 0.2635 -0.3061
H 3.3103 -1.0840 1.6475

Rotational constants (GHz): 0.402, 0.157, 0.141

**Nc1ccc(CNC(=O)CF)cc1, C9H11FN2O**

24
Nc1ccc(CNC(=O)CF)cc1 C9H11FN2O
H -0.1343 -3.8370 2.9959
N -0.2363 1.2702 -1.7844
C -1.2179 3.4645 -1.4959
H -0.4543 -3.6941 0.6047
C 0.5482 -0.5971 -0.3762
H -1.1600 1.0262 -2.0964
H 0.6867 -0.3413 3.0094
H -0.9149 4.2868 -2.1397
H 0.3033 -2.5299 3.9231
C -0.0478 2.5197 -1.3245
H -1.5033 3.8480 -0.5193
C 0.7537 -0.0430 0.8894
C 0.5258 -0.7864 2.0358
C 0.0887 -2.1119 1.9498
H 1.0962 0.9808 0.9685
C 0.1140 -1.9158 -0.4565
H -0.0460 -2.3684 -1.4273
O 0.9764 2.9331 -0.8059
H 0.7531 -0.4044 -2.4974
C -0.1137 -2.6701 0.6886
H 1.7294 0.7387 -1.5711
N -0.1971 -2.8391 3.1069
F -2.3177 2.8395 -2.0643
C 0.7679 0.2310 -1.6130

Rotational constants (GHz): 1.692, 0.355, 0.349